Tautomeric equilibria (computed, isolated molecules, 298.15 K, ±4 kJ/mol)

| tautomer A | tautomer B | ΔH (A to B) (kJ/mol) | ΔG (A to B) (kJ/mol) |
| --- | --- | --- | --- |
| COc1ccc(C(O)=C2CCNC(CC(F)F)C2)cc1C | COc1ccc(C(=O)C2CCNC(CC(F)F)C2)cc1C | -46.1 | -45.1 |
| COC1=C(N)C(=CC(N)=O)C(C(=O)C2CCNCC2C)C=C1 | COc1ccc(C(=O)C2CCNCC2C)c(CC(N)=O)c1N | -156.6 | -150.0 |
| COc1ccc(C(O)=C2CCNCC2C)c(CC(N)=O)c1N | COc1ccc(C(=O)C2CCNCC2C)c(CC(N)=O)c1N | -53.2 | -49.2 |
| COC1=C(N)C(=CC(=N)O)C(C(O)=C2CCNCC2C)C=C1 | COc1ccc(C(=O)C2CCNCC2C)c(CC(N)=O)c1N | -270.7 | -264.0 |
| COc1ccc(C(O)=C2CCNCC2C)c(CC(=N)O)c1N | COc1ccc(C(=O)C2CCNCC2C)c(CC(N)=O)c1N | -119.9 | -117.1 |
| COc1ccc(C(O)=Cc2ccc(F)cc2OC)cc1 | COc1ccc(C(=O)Cc2ccc(F)cc2OC)cc1 | -35.4 | -35.9 |
| COc1ccc(C(Br)CN=C(O)c2ccccn2)cc1 | COc1ccc(C(Br)CNC(=O)c2ccccn2)cc1 | -53.3 | -53.3 |
| COc1ccc(C(C=C(O)c2cnco2)Sc2ccccc2)nc1 | COc1ccc(C(CC(=O)c2cnco2)Sc2ccccc2)nc1 | -19.1 | -20.1 |
| COc1ccc(C(=N)O)cc1SC | COc1ccc(C(N)=O)cc1SC | -48.3 | -49.6 |